Acidities (computed, isolated molecules, 298.15 K, from a machine-learned potential, ±1.8 kJ/mol)

**CC(=O)N(C)CS(C)=O**

ion formed              atom  deprotonation enthalpy (kJ/mol)
CC(=O)N(C)[CH-]S(C)=O   C     1520
[CH2-]C(=O)N(C)CS(C)=O  C     1524
[CH2-]S(=O)CN(C)C(C)=O  C     1530

**CC(S)CN**

ion formed  atom  deprotonation enthalpy (kJ/mol)
CC([S-])CN  S     1458